## Calculated bond strengths (isolated molecules, 298.15 K, some bonds left out, ±2 kJ/mol)

### C=CCC(C)C(=O)OC

bond: radicals formed; bond dissociation enthalpy (kJ/mol)
C-C: [CH]=C (vinyl radical) + [CH2]C(C)C(=O)OC; 423.5
C-C: [CH2]C=C (allyl radical) + C[CH]C(=O)OC; 283.7
C-C: C=CC[CH]C(=O)OC + [CH3] (methyl radical); 350.5
C-C: C=CC[CH]C + CO[C]=O; 387.9
C-O: C=CCC(C)[C]=O + C[O] (methoxy radical); 419.8
C-O: C=CCC(C)C([O])=O + [CH3] (methyl radical); 367.3
C-H: [CH]=CCC(C)C(=O)OC + [H] (hydrogen atom); 465.3
C-H: C=[C]CC(C)C(=O)OC + [H] (hydrogen atom); 452.1
C-H: C=C[CH]C(C)C(=O)OC + [H] (hydrogen atom); 362.6
C-H: C=CC[C](C)C(=O)OC + [H] (hydrogen atom); 380.1
C-H: [CH2]C(CC=C)C(=O)OC + [H] (hydrogen atom); 427.9

### NC(=O)c1cccc(C(=O)CBr)c1

C-N: [NH2] (amino radical) + O=[C]c1cccc(C(=O)CBr)c1; 413.9
C-C: N[C]=O + O=C(CBr)c1c[c]ccc1; 421.9
C-C: NC(=O)c1c[c]ccc1 + O=[C]CBr; 408.0
C-C: NC(=O)c1cccc([C]=O)c1 + [CH2]Br; 341.9
C-Br: [CH2]C(=O)c1cccc(C(N)=O)c1 + [Br] (bromine atom); 260.9
N-H: [NH]C(=O)c1cccc(C(=O)CBr)c1 + [H] (hydrogen atom); 464.0
C-H: NC(=O)c1[c]ccc(C(=O)CBr)c1 + [H] (hydrogen atom); 466.1
C-H: NC(=O)c1c[c]cc(C(=O)CBr)c1 + [H] (hydrogen atom); 473.5
C-H: NC(=O)c1cc[c]c(C(=O)CBr)c1 + [H] (hydrogen atom); 469.7
C-H: NC(=O)c1cccc(C(=O)[CH]Br)c1 + [H] (hydrogen atom); 384.0
C-H: NC(=O)c1[c]c(C(=O)CBr)ccc1 + [H] (hydrogen atom); 459.9

### CSc1c[nH]c2cc(S(C)(=O)=O)ccc12

C-S: [CH3] (methyl radical) + CS(=O)(=O)c1ccc2c([S])c[nH]c2c1; 262.9
C-S: C[S] + CS(=O)(=O)c1ccc2[c]c[nH]c2c1; 394.2
C-S: CSc1c[nH]c2c[c]ccc12 + C[S](=O)=O; 354.7
C-S: CSc1c[nH]c2cc([S](=O)=O)ccc12 + [CH3] (methyl radical); 299.7
C-H: [CH2]Sc1c[nH]c2cc(S(C)(=O)=O)ccc12 + [H] (hydrogen atom); 396.0
C-H: CSc1[c][nH]c2cc(S(C)(=O)=O)ccc12 + [H] (hydrogen atom); 502.8
N-H: CSC1=C[N]c2cc(S(C)(=O)=O)ccc21 + [H] (hydrogen atom); 363.1
C-H: CSc1c[nH]c2[c]c(S(C)(=O)=O)ccc12 + [H] (hydrogen atom); 483.2
C-H: [CH2]S(=O)(=O)c1ccc2c(SC)c[nH]c2c1 + [H] (hydrogen atom); 435.4
C-H: CSc1c[nH]c2cc(S(C)(=O)=O)[c]cc12 + [H] (hydrogen atom); 479.3
C-H: CSc1c[nH]c2cc(S(C)(=O)=O)c[c]c12 + [H] (hydrogen atom); 477.8

### CS(=O)(=O)c1cccc(C=CCC(F)(F)F)c1

C-S: [CH3] (methyl radical) + O=[S](=O)c1cccc(C=CCC(F)(F)F)c1; 301.2
C-S: C[S](=O)=O + FC(F)(F)CC=Cc1c[c]ccc1; 346.9
C-C: CS(=O)(=O)c1c[c]ccc1 + [CH]=CCC(F)(F)F; 491.6
C-C: [CH]=Cc1cccc(S(C)(=O)=O)c1 + [CH2]C(F)(F)F; 434.0
C-C: [CH2]C=Cc1cccc(S(C)(=O)=O)c1 + F[C](F)F; 341.3
C-F: CS(=O)(=O)c1cccc(C=CC[C](F)F)c1 + [F] (fluorine atom); 534.6
C-H: [CH2]S(=O)(=O)c1cccc(C=CCC(F)(F)F)c1 + [H] (hydrogen atom); 436.6
C-H: CS(=O)(=O)c1[c]ccc(C=CCC(F)(F)F)c1 + [H] (hydrogen atom); 480.7
C-H: CS(=O)(=O)c1c[c]cc(C=CCC(F)(F)F)c1 + [H] (hydrogen atom); 474.1
C-H: CS(=O)(=O)c1cc[c]c(C=CCC(F)(F)F)c1 + [H] (hydrogen atom); 471.4
C-H: CS(=O)(=O)c1cccc([C]=CCC(F)(F)F)c1 + [H] (hydrogen atom); 439.3
C-H: CS(=O)(=O)c1cccc(C=[C]CC(F)(F)F)c1 + [H] (hydrogen atom); 459.4
C-H: CS(=O)(=O)c1cccc(C=C[CH]C(F)(F)F)c1 + [H] (hydrogen atom); 350.6
C-H: CS(=O)(=O)c1[c]c(C=CCC(F)(F)F)ccc1 + [H] (hydrogen atom); 476.1

### C=CC(CCl)OC=CB(O)O

C-C: [CH]=C (vinyl radical) + OB(O)C=CO[CH]CCl; 402.3
C-C: C=C[CH]OC=CB(O)O + [CH2]Cl; 306.3
C-Cl: [CH2]C(C=C)OC=CB(O)O + [Cl] (chlorine atom); 353.9
C-O: C=C[CH]CCl + [O]C=CB(O)O; 208.3
C-O: C=CC([O])CCl + [CH]=CB(O)O; 434.8
C-B: [CH]=COC(C=C)CCl + O[B]O; 509.5
B-O: C=CC(CCl)OC=C[B]O + [OH] (hydroxyl radical); 620.9
C-H: [CH]=CC(CCl)OC=CB(O)O + [H] (hydrogen atom); 468.4
C-H: C=[C]C(CCl)OC=CB(O)O + [H] (hydrogen atom); 464.4
C-H: C=C[C](CCl)OC=CB(O)O + [H] (hydrogen atom); 349.1
C-H: C=CC([CH]Cl)OC=CB(O)O + [H] (hydrogen atom); 414.4
C-H: C=CC(CCl)O[C]=CB(O)O + [H] (hydrogen atom); 448.9
C-H: C=CC(CCl)OC=[C]B(O)O + [H] (hydrogen atom); 455.1
O-H: C=CC(CCl)OC=CB([O])O + [H] (hydrogen atom); 488.6

### COc1cc(N)ccc1Cl

C-O: [CH3] (methyl radical) + Nc1ccc(Cl)c([O])c1; 262.1
C-O: C[O] (methoxy radical) + Nc1c[c]c(Cl)cc1; 424.9
C-N: COc1c[c]ccc1Cl + [NH2] (amino radical); 435.6
C-Cl: COc1[c]ccc(N)c1 + [Cl] (chlorine atom); 399.9
C-H: [CH2]Oc1cc(N)ccc1Cl + [H] (hydrogen atom); 409.0
C-H: COc1[c]c(N)ccc1Cl + [H] (hydrogen atom); 473.9
N-H: COc1cc([NH])ccc1Cl + [H] (hydrogen atom); 374.8
C-H: COc1cc(N)[c]cc1Cl + [H] (hydrogen atom); 478.5
C-H: COc1cc(N)c[c]c1Cl + [H] (hydrogen atom); 477.2

### C#Cc1cccc2cc(Br)[nH]c12

C-C: [C]#C + Brc1cc2ccc[c]c2[nH]1; 596.4
C-Br: C#Cc1cccc2c[c][nH]c12 + [Br] (bromine atom); 362.7
C-H: [C]#Cc1cccc2cc(Br)[nH]c12 + [H] (hydrogen atom); 532.8
C-H: C#Cc1[c]ccc2cc(Br)[nH]c12 + [H] (hydrogen atom); 478.6
C-H: C#Cc1c[c]cc2cc(Br)[nH]c12 + [H] (hydrogen atom); 474.1
C-H: C#Cc1cc[c]c2cc(Br)[nH]c12 + [H] (hydrogen atom); 475.1
C-H: C#Cc1cccc2[c]c(Br)[nH]c12 + [H] (hydrogen atom); 506.7
N-H: C#Cc1cccc2c1[N]C(Br)=C2 + [H] (hydrogen atom); 388.3

### C#Cc1ccc(OC)nc1

C-C: [C]#C + COc1cc[c]cn1; 592.1
C-O: C#Cc1cc[c]nc1 + C[O] (methoxy radical); 440.4
C-O: C#Cc1ccc([O])nc1 + [CH3] (methyl radical); 299.5
C-H: [C]#Cc1ccc(OC)nc1 + [H] (hydrogen atom); 541.3
C-H: C#Cc1[c]cc(OC)nc1 + [H] (hydrogen atom); 475.6
C-H: C#Cc1c[c]c(OC)nc1 + [H] (hydrogen atom); 480.0
C-H: C#Cc1ccc(O[CH2])nc1 + [H] (hydrogen atom); 412.4
C-H: C#Cc1[c]nc(OC)cc1 + [H] (hydrogen atom); 455.9